Effects of one substituent (computed, isolated molecules, 298.15 K, ±0.5 kcal/mol)

**Addition of hydrogen cyanide to the carbonyl group with C#N**

| substituent | molecule | product | reaction enthalpy (kcal/mol) |
| --- | --- | --- | --- |
| methylsulfinyl | CS(=O)CC=O | CS(=O)CC(O)C#N | -16.0 |
| propynyl | CC#CCC=O | CC#CCC(O)C#N | -14.8 |
| dimethylphosphino | CP(C)CC=O | CP(C)CC(O)C#N | -13.1 |
| dihydroxyboryl | O=CCB(O)O | N#CC(O)CB(O)O | -10.3 |
| phenoxy | O=CCOc1ccccc1 | N#CC(O)COc1ccccc1 | -15.3 |
| cyclobutyl | O=CCC1CCC1 | N#CC(O)CC1CCC1 | -13.4 |
| methylsulfonyl | CS(=O)(=O)CC=O | CS(=O)(=O)CC(O)C#N | -15.6 |
| trifluoromethyl | O=CCC(F)(F)F | N#CC(O)CC(F)(F)F | -12.8 |
| fluoromethyl | O=CCCF | N#CC(O)CCF | -14.2 |
| H | CC=O (acetaldehyde) | CC(O)C#N | -12.9 |
| isopropenyl | C=C(C)CC=O | C=C(C)CC(O)C#N | -14.4 |
| trifluoromethoxy | O=CCOC(F)(F)F | N#CC(O)COC(F)(F)F | -14.5 |
| acetoxy | CC(=O)OCC=O | CC(=O)OCC(O)C#N | -15.5 |
| 4-aminophenyl | Nc1ccc(CC=O)cc1 | N#CC(O)Cc1ccc(N)cc1 | -15.2 |
| ethyl | CCCC=O | CCCC(O)C#N | -13.1 |
| dimethylamino | CN(C)CC=O | CN(C)CC(O)C#N | -15.7 |
| 2-furyl | O=CCc1ccco1 | N#CC(O)Cc1ccco1 | -14.8 |
| difluoromethyl | O=CCC(F)F | N#CC(O)CC(F)F | -14.1 |
| vinyl | C=CCC=O | C=CCC(O)C#N | -15.1 |
| chloro | O=CCCl | N#CC(O)CCl | -14.7 |

**Bond dissociation enthalpy**

| substituent | molecule | product | bond dissociation enthalpy (kcal/mol) |
| --- | --- | --- | --- |
| dihydroxyboryl | CC(COc1ccccc1)OC(=O)CB(O)O | C[CH]COc1ccccc1 + [O]C(=O)CB(O)O | 93.1 |
| 2-hydroxyethyl | CC(COc1ccccc1)OC(=O)CCCO | C[CH]COc1ccccc1 + [O]C(=O)CCCO | 92.7 |
| formyl | CC(COc1ccccc1)OC(=O)CC=O | C[CH]COc1ccccc1 + [O]C(=O)CC=O | 92.5 |
| bromo | CC(COc1ccccc1)OC(=O)CBr | C[CH]COc1ccccc1 + [O]C(=O)CBr | 91.6 |
| H | CC(=O)OC(C)COc1ccccc1 | CC([O])=O + C[CH]COc1ccccc1 | 90.6 |
| trifluoromethyl | CC(COc1ccccc1)OC(=O)CC(F)(F)F | C[CH]COc1ccccc1 + [O]C(=O)CC(F)(F)F | 93.7 |

| substituent | molecule | product | bond dissociation enthalpy (kcal/mol) |
| --- | --- | --- | --- |
| ethynyl | C#Cc1cccc(NCBr)c1 | C#Cc1cccc([N]CBr)c1 + [H] | 92.3 |
| acetoxy | CC(=O)Oc1cccc(NCBr)c1 | CC(=O)Oc1cccc([N]CBr)c1 + [H] | 92.0 |
| chloro | Clc1cccc(NCBr)c1 | Clc1cccc([N]CBr)c1 + [H] | 92.4 |
| tert-butyl | CC(C)(C)c1cccc(NCBr)c1 | CC(C)(C)c1cccc([N]CBr)c1 + [H] | 91.4 |
| isopropyl | CC(C)c1cccc(NCBr)c1 | CC(C)c1cccc([N]CBr)c1 + [H] | 91.7 |
| methyl | Cc1cccc(NCBr)c1 | Cc1cccc([N]CBr)c1 + [H] | 91.6 |
| hydroxymethyl | OCc1cccc(NCBr)c1 | OCc1cccc([N]CBr)c1 + [H] | 92.3 |
| cyano | N#Cc1cccc(NCBr)c1 | N#Cc1cccc([N]CBr)c1 + [H] | 93.3 |
| carbamoyl | NC(=O)c1cccc(NCBr)c1 | NC(=O)c1cccc([N]CBr)c1 + [H] | 92.1 |
| methylthio | CSc1cccc(NCBr)c1 | CSc1cccc([N]CBr)c1 + [H] | 90.8 |
| fluoro | Fc1cccc(NCBr)c1 | Fc1cccc([N]CBr)c1 + [H] | 92.3 |
| amino | Nc1cccc(NCBr)c1 | Nc1cccc([N]CBr)c1 + [H] | 91.5 |
| H | BrCNc1ccccc1 | BrC[N]c1ccccc1 + [H] | 91.8 |
| trifluoromethyl | FC(F)(F)c1cccc(NCBr)c1 | FC(F)(F)c1cccc([N]CBr)c1 + [H] | 93.0 |
| methoxycarbonyl | COC(=O)c1cccc(NCBr)c1 | COC(=O)c1cccc([N]CBr)c1 + [H] | 92.5 |
| mercapto | Sc1cccc(NCBr)c1 | Sc1cccc([N]CBr)c1 + [H] | 92.0 |
| nitro | O=[N+]([O-])c1cccc(NCBr)c1 | O=[N+]([O-])c1cccc([N]CBr)c1 + [H] | 93.4 |
| methylsulfonyl | CS(=O)(=O)c1cccc(NCBr)c1 | CS(=O)(=O)c1cccc([N]CBr)c1 + [H] | 93.2 |
| formyl | O=Cc1cccc(NCBr)c1 | O=Cc1cccc([N]CBr)c1 + [H] | 92.7 |
| methoxy | COc1cccc(NCBr)c1 | COc1cccc([N]CBr)c1 + [H] | 90.9 |